Enthalpies of homolysis (computed, isolated molecules, 298.15 K, machine-learned potential, ±0.5 kcal/mol)

NCC1CCC1[SiH3]

{"bond": "C-H", "radicals_formed": "NCC1[CH]CC1[SiH3] + [H] (hydrogen atom)", "enthalpy_of_homolysis_kcal_per_mol": 100.1}
{"bond": "N-H", "radicals_formed": "[NH]CC1CCC1[SiH3] + [H] (hydrogen atom)", "enthalpy_of_homolysis_kcal_per_mol": 100.1}
{"bond": "C-H", "radicals_formed": "NCC1C[CH]C1[SiH3] + [H] (hydrogen atom)", "enthalpy_of_homolysis_kcal_per_mol": 98.4}
{"bond": "C-H", "radicals_formed": "NC[C]1CCC1[SiH3] + [H] (hydrogen atom)", "enthalpy_of_homolysis_kcal_per_mol": 97.7}
{"bond": "C-H", "radicals_formed": "NCC1CC[C]1[SiH3] + [H] (hydrogen atom)", "enthalpy_of_homolysis_kcal_per_mol": 94.7}
{"bond": "Si-H", "radicals_formed": "NCC1CCC1[SiH2] + [H] (hydrogen atom)", "enthalpy_of_homolysis_kcal_per_mol": 92.0}
{"bond": "C-H", "radicals_formed": "N[CH]C1CCC1[SiH3] + [H] (hydrogen atom)", "enthalpy_of_homolysis_kcal_per_mol": 91.7}
{"bond": "C-Si", "radicals_formed": "NCC1[CH]CC1 + [SiH3]", "enthalpy_of_homolysis_kcal_per_mol": 85.5}
{"bond": "C-N", "radicals_formed": "[NH2] (amino radical) + [CH2]C1CCC1[SiH3]", "enthalpy_of_homolysis_kcal_per_mol": 85.0}
{"bond": "C-C", "radicals_formed": "[CH2]N + [SiH3]C1[CH]CC1", "enthalpy_of_homolysis_kcal_per_mol": 82.1}

Nc1ccc(C2CCC2)cc1 ((4-aminophenyl)cyclobutane)

{"bond": "C-H", "radicals_formed": "Nc1[c]cc(C2CCC2)cc1 + [H] (hydrogen atom)", "enthalpy_of_homolysis_kcal_per_mol": 112.7}
{"bond": "C-H", "radicals_formed": "Nc1c[c]c(C2CCC2)cc1 + [H] (hydrogen atom)", "enthalpy_of_homolysis_kcal_per_mol": 111.6}
{"bond": "C-C", "radicals_formed": "Nc1cc[c]cc1 + [CH]1CCC1", "enthalpy_of_homolysis_kcal_per_mol": 104.1}
{"bond": "C-N", "radicals_formed": "[NH2] (amino radical) + [c]1ccc(C2CCC2)cc1", "enthalpy_of_homolysis_kcal_per_mol": 103.7}
{"bond": "C-H", "radicals_formed": "Nc1ccc(C2[CH]CC2)cc1 + [H] (hydrogen atom)", "enthalpy_of_homolysis_kcal_per_mol": 100.0}
{"bond": "C-H", "radicals_formed": "Nc1ccc(C2C[CH]C2)cc1 + [H] (hydrogen atom)", "enthalpy_of_homolysis_kcal_per_mol": 100.0}
{"bond": "N-H", "radicals_formed": "[NH]c1ccc(C2CCC2)cc1 + [H] (hydrogen atom)", "enthalpy_of_homolysis_kcal_per_mol": 89.5}
{"bond": "C-H", "radicals_formed": "Nc1ccc([C]2CCC2)cc1 + [H] (hydrogen atom)", "enthalpy_of_homolysis_kcal_per_mol": 85.5}